# Deprotonation enthalpy by substituent (computed, gas phase, 298.15 K, machine-learned potential, ±2 kJ/mol)

| substituent | molecule | product | deprotonation enthalpy (kJ/mol) |
| --- | --- | --- | --- |
| carboxy | COCC(C=O)CC(=O)O | COC[C-](C=O)CC(=O)O | 1406.3 |
| ethynyl | C#CCC(C=O)COC | C#CC[C-](C=O)COC | 1474.1 |
| phenyl | COCC(C=O)Cc1ccccc1 | COC[C-](C=O)Cc1ccccc1 | 1479.1 |
| H | COCC(C)C=O | COC[C-](C)C=O | 1493.4 |
| methoxymethyl | COCCC(C=O)COC | COCC[C-](C=O)COC | 1496.4 |